Calculated conformers (gas phase, atoms numbered as in the SMILES, hydrogens last, machine-learned potential, ±0.1 kcal/mol)

**CC(=O)[C@]1(S(C)(=O)=O)[C@H](O)NCC[C@H]1[C@](S)(Br)c1ccncn1**

conformer: shape, ΔE (kcal/mol)
1: C1-C2-C4-S5 178°; C2-C4-S5-C6 -55°; C4-C9-O10-H31 -169°; C13-C14-C15-S16 39°; C14-C15-S16-H38 72°, 0.00
2: C1-C2-C4-S5 -26°; C2-C4-S5-C6 -178°; C4-C9-O10-H31 53°; C13-C14-C15-S16 45°; C14-C15-S16-H38 73°; C2 on C4 equatorial; S5 on C4 axial; O10 on C9 axial; C15 on C14 equatorial; hydrogen bond O10-H···O3 1.76 Å, 0.51
3: C1-C2-C4-S5 178°; C2-C4-S5-C6 -59°; C4-C9-O10-H31 -168°; C13-C14-C15-S16 45°; C14-C15-S16-H38 -155°, 2.88
4: C1-C2-C4-S5 12°; C2-C4-S5-C6 175°; C4-C9-O10-H31 34°; C13-C14-C15-S16 165°; C14-C15-S16-H38 71°; C2 on C4 equatorial; S5 on C4 axial; O10 on C9 axial; C15 on C14 equatorial; hydrogen bond O10-H···O3 1.86 Å, 3.34
5: C1-C2-C4-S5 11°; C2-C4-S5-C6 -71°; C4-C9-O10-H31 -155°; C13-C14-C15-S16 -63°; C14-C15-S16-H38 -175°; hydrogen bond N11-H···O3 2.25 Å, 3.69

**CC(=O)[C@]1(S(C)(=O)=O)[C@@H](O)NCC[C@H]1[C@@](S)(Br)c1ccncn1**

1: C1-C2-C4-S5 163°; C2-C4-S5-C6 -178°; C4-C9-O10-H31 44°; C13-C14-C15-S16 -65°; C14-C15-S16-H38 -74°; C2 on C4 equatorial; S5 on C4 axial; O10 on C9 equatorial; C15 on C14 equatorial; hydrogen bond O10-H···O8 1.80 Å, 0.00
2: C1-C2-C4-S5 -170°; C2-C4-S5-C6 -64°; C4-C9-O10-H31 29°; C13-C14-C15-S16 -173°; C14-C15-S16-H38 -73°; hydrogen bond O10-H···O7 1.96 Å, 0.80
3: C1-C2-C4-S5 16°; C2-C4-S5-C6 47°; C4-C9-O10-H31 59°; C13-C14-C15-S16 49°; C14-C15-S16-H38 -159°; C2 on C4 equatorial; S5 on C4 axial; O10 on C9 equatorial; C15 on C14 equatorial; hydrogen bond O10-H···O7 1.85 Å, 0.98
4: C1-C2-C4-S5 86°; C2-C4-S5-C6 51°; C4-C9-O10-H31 -56°; C13-C14-C15-S16 -162°; C14-C15-S16-H38 98°; C2 on C4 axial; S5 on C4 equatorial; O10 on C9 axial; C15 on C14 axial; hydrogen bond O10-H···O8 2.11 Å, 5.43
5: C1-C2-C4-S5 -101°; C2-C4-S5-C6 -67°; C4-C9-O10-H31 -42°; C13-C14-C15-S16 -55°; C14-C15-S16-H38 -71°; hydrogen bond O10-H···O7 2.06 Å, 5.86

**CC(=O)[C@]1(S(C)(=O)=O)[C@@H](O)NCC[C@@H]1[C@@](S)(Br)c1ccncn1**

1: C1-C2-C4-S5 146°; C2-C4-S5-C6 -38°; C4-C9-O10-H31 163°; C13-C14-C15-S16 170°; C14-C15-S16-H38 -173°; C2 on C4 equatorial; S5 on C4 axial; O10 on C9 equatorial; C15 on C14 axial; hydrogen bond N11-H···O7 1.98 Å, 0.00
2: C1-C2-C4-S5 85°; C2-C4-S5-C6 24°; C4-C9-O10-H31 -82°; C13-C14-C15-S16 -161°; C14-C15-S16-H38 -61°; C2 on C4 axial; S5 on C4 equatorial; O10 on C9 axial; C15 on C14 equatorial; hydrogen bond O10-H···O7 2.20 Å, 0.67
3: C1-C2-C4-S5 131°; C2-C4-S5-C6 -29°; C4-C9-O10-H31 83°; C13-C14-C15-S16 164°; C14-C15-S16-H38 -172°; C2 on C4 equatorial; S5 on C4 axial; O10 on C9 equatorial; C15 on C14 axial; hydrogen bond O10-H···O7 2.13 Å, 3.07
4: C1-C2-C4-S5 152°; C2-C4-S5-C6 23°; C4-C9-O10-H31 -79°; C13-C14-C15-S16 -175°; C14-C15-S16-H38 -55°; C2 on C4 axial; S5 on C4 equatorial; O10 on C9 axial; C15 on C14 equatorial; hydrogen bond O10-H···O7 1.97 Å, 3.39
5: C1-C2-C4-S5 -9°; C2-C4-S5-C6 -57°; C4-C9-O10-H31 -175°; C13-C14-C15-S16 -46°; C14-C15-S16-H38 -123°; hydrogen bond N11-H···O8 2.26 Å, 3.77

**CC(=O)[C@]1(S(C)(=O)=O)CCc2cc(/C=N/O)cc(S)c2C1**

1: C1-C2-C4-S5 -93°; C2-C4-S5-C6 -63°; C12-C13-C14-N15 0°; C14-N15-O16-H34 180°; C17-C18-S19-H36 -5°, 0.00
2: C1-C2-C4-S5 -93°; C2-C4-S5-C6 -63°; C12-C13-C14-N15 -180°; C14-N15-O16-H34 180°; C17-C18-S19-H36 140°, 0.16
3: C1-C2-C4-S5 84°; C2-C4-S5-C6 66°; C12-C13-C14-N15 -1°; C14-N15-O16-H34 180°; C17-C18-S19-H36 -1°, 1.43
4: C1-C2-C4-S5 -93°; C2-C4-S5-C6 -63°; C12-C13-C14-N15 0°; C14-N15-O16-H34 180°; C17-C18-S19-H36 -137°, 1.52
5: C1-C2-C4-S5 84°; C2-C4-S5-C6 67°; C12-C13-C14-N15 179°; C14-N15-O16-H34 180°; C17-C18-S19-H36 -127°, 2.46

**CC(=O)[C@]1(S(C)(=O)=O)CCc2cc(/C=N\O)cc(S)c2C1**

1: C1-C2-C4-S5 -93°; C2-C4-S5-C6 -64°; C12-C13-C14-N15 3°; C14-N15-O16-H34 180°; C17-C18-S19-H36 -4°, 0.00
2: C1-C2-C4-S5 -93°; C2-C4-S5-C6 -65°; C12-C13-C14-N15 -4°; C14-N15-O16-H34 -179°; C17-C18-S19-H36 139°, 0.12
3: C1-C2-C4-S5 -94°; C2-C4-S5-C6 -65°; C12-C13-C14-N15 -3°; C14-N15-O16-H34 -179°; C17-C18-S19-H36 -136°, 1.44
4: C1-C2-C4-S5 -89°; C2-C4-S5-C6 -58°; C12-C13-C14-N15 -176°; C14-N15-O16-H34 179°; C17-C18-S19-H36 -9°, 2.19
5: C1-C2-C4-S5 37°; C2-C4-S5-C6 169°; C12-C13-C14-N15 178°; C14-N15-O16-H34 -180°; C17-C18-S19-H36 12°, 2.87

**CC(=O)[C@]1(S(C)(=O)=O)NC[C@H]([N+](=O)[O-])C[C@H]1B(O)O**

1: C1-C2-C4-S5 -74°; C2-C4-S5-C6 -59°; C10-C11-N12-O13 -3°; C15-C16-B17-O18 97°; C16-B17-O18-H33 10°; C2 on C4 equatorial; S5 on C4 axial; N12 on C11 axial; B17 on C16 equatorial; hydrogen bond O18-H···O7 1.78 Å, 0.00
2: C1-C2-C4-S5 -88°; C2-C4-S5-C6 -75°; C10-C11-N12-O13 -72°; C15-C16-B17-O18 77°; C16-B17-O18-H33 21°; C2 on C4 axial; S5 on C4 equatorial; N12 on C11 equatorial; B17 on C16 axial; hydrogen bond O18-H···N9 2.13 Å, 2.64
3: C1-C2-C4-S5 -168°; C2-C4-S5-C6 -57°; C10-C11-N12-O13 174°; C15-C16-B17-O18 -160°; C16-B17-O18-H33 -177°; C2 on C4 equatorial; S5 on C4 axial; N12 on C11 axial; B17 on C16 equatorial, 3.49
4: C1-C2-C4-S5 88°; C2-C4-S5-C6 61°; C10-C11-N12-O13 129°; C15-C16-B17-O18 80°; C16-B17-O18-H33 20°; C2 on C4 axial; S5 on C4 equatorial; N12 on C11 equatorial; B17 on C16 axial; hydrogen bond O18-H···N9 2.18 Å, 7.97